**Enthalpies of isomers (calculated, isolated molecules, 298.15 K, machine-learned potential, ±0.5 kcal/mol)**

C14H18N2O6S:

isomer: enthalpy above the lowest of these (kcal/mol)
COC(=O)[C@@H]1OCC[C@@H](O)[C@@]1(C=O)S[C@H](C)Oc1ncccn1: 0.0
COC(=O)[C@@H]1OCC[C@@H](O)[C@]1(C=O)S[C@H](C)Oc1ncccn1: 4.1
COC(=O)[C@@H]1OCC[C@@H](O)[C@@]1(C=O)S[C@@H](C)Oc1ncccn1: 2.4
COC(=O)[C@@H]1OCC[C@H](O)[C@@]1(C=O)S[C@@H](C)Oc1ncccn1: 3.2

C9H8N2O2S:

COC(=O)[C@@]12CS[C@@H]1c1ncncc12: 59.1
CSc1cccc2cc([N+](=O)[O-])[nH]c12: 74.1
C[S@@](=O)c1ccnc(-c2ccco2)n1: 50.8
CS(=O)(=O)c1ncnc2ccccc12: 25.0
O=C1NC(=O)[C@@H](c2ccncc2)[C@@H]1S: 0.0
NS(=O)(=O)c1ccc2cnccc2c1: 17.1